# Proton affinities of NCC1CC(C2CC2)CO1 (computed, isolated molecules, 298.15 K, from a machine-learned potential, ±0.5 kcal/mol)

ion formed: atom; proton affinity (kcal/mol)
- [NH3+]CC1CC(C2CC2)CO1: N; 226.1